Computed conformers (isolated molecules, atoms numbered as in the SMILES, hydrogens last, ±0.004 eV):

**C=C[C@](C)(O)OC**

conformer: shape, relative energy (eV)
1: C1-C2-C3-C4 114°; C2-C3-O5-H14 174°; C2-C3-O6-C7 58°, 0.000
2: C1-C2-C3-C4 -121°; C2-C3-O5-H14 -53°; C2-C3-O6-C7 -177°, 0.020
3: C1-C2-C3-C4 -90°; C2-C3-O5-H14 172°; C2-C3-O6-C7 68°, 0.045
4: C1-C2-C3-C4 -24°; C2-C3-O5-H14 178°; C2-C3-O6-C7 50°, 0.075
5: C1-C2-C3-C4 7°; C2-C3-O5-H14 -51°; C2-C3-O6-C7 -178°, 0.083

17
C=C[C@](C)(O)OC conformer 1, 0.000 eV
C 1.8096 -1.0994 0.6532
C 0.9174 -0.1204 0.7656
C -0.4458 -0.1156 0.1280
C -1.5401 -0.1629 1.1777
O -0.5246 -1.2242 -0.7363
O -0.6680 1.0893 -0.5781
C 0.2786 1.3539 -1.6019
H 1.5990 -1.9764 0.0598
H 2.7651 -1.0365 1.1534
H 1.1292 0.7602 1.3606
H -1.4507 0.6835 1.8546
H -2.5119 -0.1068 0.6866
H -1.4668 -1.0888 1.7424
H -1.4292 -1.2653 -1.0572
H 1.2711 1.5391 -1.1882
H 0.3382 0.5251 -2.3066
H -0.0711 2.2451 -2.1135

17
C=C[C@](C)(O)OC conformer 2, 0.020 eV
C -0.2255 0.9766 2.2229
C -0.6772 -0.0167 1.4626
C -0.1606 -0.3653 0.0924
C -1.2658 -0.2838 -0.9449
O 0.2740 -1.7143 0.0823
O 0.9113 0.5022 -0.1785
C 1.4815 0.3687 -1.4684
H 0.5641 1.6262 1.8773
H -0.6439 1.1518 3.2033
H -1.4712 -0.6659 1.8115
H -1.5675 0.7521 -1.0819
H -0.9283 -0.6981 -1.8923
H -2.1218 -0.8640 -0.6083
H 0.8957 -1.8116 0.8093
H 1.6813 -0.6761 -1.7056
H 0.8366 0.7990 -2.2361
H 2.4172 0.9191 -1.4455

17
C=C[C@](C)(O)OC conformer 3, 0.045 eV
C -1.2856 -1.3643 -0.9317
C -0.9113 -0.9183 0.2634
C 0.2896 -0.0302 0.4820
C 1.5369 -0.8574 0.7340
O -0.0237 0.7651 1.6064
O 0.5927 0.7656 -0.6397
C -0.3665 1.7694 -0.9396
H -0.7570 -1.0630 -1.8260
H -2.1272 -2.0322 -1.0403
H -1.4353 -1.2150 1.1630
H 1.7915 -1.4215 -0.1596
H 2.3679 -0.1956 0.9806
H 1.3663 -1.5456 1.5587
H 0.7718 1.2485 1.8451
H -1.3731 1.3566 -1.0010
H -0.3551 2.5598 -0.1908
H -0.0820 2.1782 -1.9046

17
C=C[C@](C)(O)OC conformer 4, 0.075 eV
C -1.7338 -1.1607 0.6864
C -0.4753 -1.0733 0.2663
C 0.1091 0.0958 -0.4865
C -0.9076 0.9281 -1.2374
O 1.0376 -0.4911 -1.3776
O 0.7672 1.0108 0.3681
C 1.7012 0.4311 1.2635
H -2.4566 -0.3792 0.5010
H -2.0748 -2.0283 1.2318
H 0.2209 -1.8798 0.4593
H -1.5990 1.4059 -0.5481
H -1.4571 0.3056 -1.9382
H -0.3834 1.7129 -1.7816
H 1.4081 0.2212 -1.9063
H 2.3835 -0.2417 0.7434
H 1.1953 -0.1114 2.0637
H 2.2646 1.2540 1.6922

**COC(=O)CC(O)(O)SC**

1: C1-O2-C3-O4 0°; O2-C3-C5-C6 143°; C3-C5-C6-O7 56°; C5-C6-O7-H16 -43°; C5-C6-O8-H17 175°; hydrogen bond O7-H···O4 1.88 Å, 0.000
2: C1-O2-C3-O4 -1°; O2-C3-C5-C6 -129°; C3-C5-C6-O7 -60°; C5-C6-O7-H16 41°; C5-C6-O8-H17 177°; hydrogen bond O7-H···O4 1.95 Å, 0.005
3: C1-O2-C3-O4 0°; O2-C3-C5-C6 138°; C3-C5-C6-O7 60°; C5-C6-O7-H16 -43°; C5-C6-O8-H17 173°; hydrogen bond O7-H···O4 1.91 Å, 0.006
4: C1-O2-C3-O4 -1°; O2-C3-C5-C6 -138°; C3-C5-C6-O7 -56°; C5-C6-O7-H16 42°; C5-C6-O8-H17 97°; hydrogen bond O7-H···O4 1.89 Å, 0.058

**CC(C)(C)c1ccc(C(F)(F)F)cc1[Si](C)(C)C**

1: C1-C2-C5-C6 -128°; C7-C8-C9-F10 7°; C13-C14-Si15-C16 90°, 0.000
2: C1-C2-C5-C6 -110°; C7-C8-C9-F10 -157°; C13-C14-Si15-C16 145°, 0.003
3: C1-C2-C5-C6 -128°; C7-C8-C9-F10 179°; C13-C14-Si15-C16 -26°, 0.006

**CC(C)(C)[SiH2]CC1CCC1**

1: C1-C2-Si5-C6 -62°; C2-Si5-C6-C7 180°; Si5-C6-C7-C8 -68°, 0.000
2: C1-C2-Si5-C6 -76°; C2-Si5-C6-C7 59°; Si5-C6-C7-C8 61°, 0.009
3: C1-C2-Si5-C6 63°; C2-Si5-C6-C7 84°; Si5-C6-C7-C8 173°, 0.025
4: C1-C2-Si5-C6 -180°; C2-Si5-C6-C7 -109°; Si5-C6-C7-C8 178°, 0.049
5: C1-C2-Si5-C6 -179°; C2-Si5-C6-C7 179°; Si5-C6-C7-C8 175°, 0.049